## Proton affinities (computed, gas phase, 298.15 K, ±2 kJ/mol)

### CC(=O)C1CCN(Br)CC1

ion formed,atom,proton affinity (kJ/mol)
CC(=O)C1CC[NH+](Br)CC1,N,924

### NCc1cccc(C(=O)OCCO)c1

ion formed,atom,proton affinity (kJ/mol)
[NH3+]Cc1cccc(C(=O)OCCO)c1,N,918
NCc1cccc(C(=[OH+])OCCO)c1,O,902
NCc1cccc(C(=O)[OH+]CCO)c1,O,803

### NC(=O)c1cc2ncc3nn[nH]c3c2nn1

ion formed,atom,proton affinity (kJ/mol)
NC(=O)c1cc2ncc3nn[nH]c3c2n[nH+]1,N,896
NC(=O)c1cc2[nH+]cc3nn[nH]c3c2nn1,N,884
NC(=[OH+])c1cc2ncc3nn[nH]c3c2nn1,O,870
NC(=O)c1cc2ncc3nn[nH]c3c2[nH+]n1,N,859
NC(=O)c1cc2ncc3[nH+]n[nH]c3c2nn1,N,856
NC(=O)c1cc2ncc3n[nH+][nH]c3c2nn1,N,811

### COc1cncc(SC)c1

ion formed,atom,proton affinity (kJ/mol)
COc1c[nH+]cc(SC)c1,N,953
COc1cncc([SH+]C)c1,S,827
C[OH+]c1cncc(SC)c1,O,766

### CC(=O)Nc1cc2ccc(F)cc2o1

ion formed,atom,proton affinity (kJ/mol)
CC(=[OH+])Nc1cc2ccc(F)cc2o1,O,875

### Oc1cncc(C2CC2)c1

ion formed,atom,proton affinity (kJ/mol)
Oc1c[nH+]cc(C2CC2)c1,N,950
[OH2+]c1cncc(C2CC2)c1,O,729

### C#CC1CCN(SC)C1

ion formed,atom,proton affinity (kJ/mol)
C#CC1CC[NH+](SC)C1,N,929
C#CC1CCN([SH+]C)C1,S,863

### COC(=O)c1ccc2cccc(C(=O)O)c2c1

ion formed,atom,proton affinity (kJ/mol)
COC(=[OH+])c1ccc2cccc(C(=O)O)c2c1,O,871
COC(=O)c1ccc2cccc(C(O)=[OH+])c2c1,O,843
C[OH+]C(=O)c1ccc2cccc(C(=O)O)c2c1,O,784

### CC(=O)c1nc2c(s1)OCN2

ion formed,atom,proton affinity (kJ/mol)
CC(=[OH+])c1nc2c(s1)OCN2,O,910
CC(=O)c1[nH+]c2c(s1)OCN2,N,891
CC(=O)c1nc2c(s1)OC[NH2+]2,N,847

### CC(C)CN(C=O)CCF

ion formed,atom,proton affinity (kJ/mol)
CC(C)CN(C=[OH+])CCF,O,893

### COc1c[nH]c(C(F)(F)F)n1

ion formed,atom,proton affinity (kJ/mol)
COc1c[nH]c(C(F)(F)F)[nH+]1,N,903
C[OH+]c1c[nH]c(C(F)(F)F)n1,O,761